## Conformers of C[C@H](CN(C)C)c1nnco1 (calculated, isolated molecules, atoms numbered as in the SMILES, hydrogens last, machine-learned potential, ±0.1 kcal/mol)

conformer	shape	energy above the lowest (kcal/mol)
1	C1-C2-C3-N4 -170°; C2-C3-N4-C5 -65°; C1-C2-C7-N8 -117°	0.00
2	C1-C2-C3-N4 -174°; C2-C3-N4-C5 -71°; C1-C2-C7-N8 42°	0.69
3	C1-C2-C3-N4 57°; C2-C3-N4-C5 70°; C1-C2-C7-N8 109°	0.98
4	C1-C2-C3-N4 56°; C2-C3-N4-C5 -170°; C1-C2-C7-N8 -124°	1.01
5	C1-C2-C3-N4 162°; C2-C3-N4-C5 -166°; C1-C2-C7-N8 -107°	2.05